Geometry and vibrations of C#C[C@@H](O)C(=O)OCc1ccccc1, C11H10O3 (calculated, gas phase, Å, at the energy minimum)

Vibrational wavenumbers, cm⁻¹: 18, 28, 44, 77, 116, 170, 196, 216, 281, 307, 363, 393, 408, 412, 432, 503, 575, 619, 628, 651, 676, 682, 710, 769, 783, 838, 861, 903, 937, 963, 991, 995, 1010, 1020, 1023, 1050, 1110, 1126, 1175, 1200, 1226, 1247, 1285, 1310, 1340, 1342, 1368, 1405, 1449, 1491, 1500, 1535, 1636, 1656, 1792, 2176, 3081, 3095, 3157, 3176, 3185, 3194, 3202, 3210, 3464, 3752
Zero-point energy: 487.7 kJ/mol
Entropy at 298.15 K (vibrations below 60 cm^-1 counted as 60): 475.6 J/(mol K)
Rotational constants (GHz): 1.223, 0.426, 0.391

24
C#C[C@@H](O)C(=O)OCc1ccccc1
C -2.7616 -1.6853 1.0323
C 0.6502 -1.3450 1.4419
O -0.0416 -3.5155 2.1714
C -0.2014 2.1474 -0.4077
H 0.7672 0.2475 -3.6238
O 0.5771 -0.0533 1.7351
C -1.7062 -1.9042 1.5691
H 1.8764 -0.3008 -1.4793
H -3.6972 -1.5016 0.5656
H 0.5182 -3.6328 1.3936
C -0.4839 1.7665 -2.7672
C 1.4304 0.8201 0.9487
H -0.9728 2.0031 -3.7016
C 1.1252 0.4757 -1.5222
C 0.7808 1.1586 -0.3576
H 2.3909 0.3320 0.8059
H -0.4709 2.6777 0.4965
H -1.5918 3.2195 -1.6378
H 1.5476 1.6997 1.5744
O 1.4257 -1.8547 0.6733
C 0.4955 0.7808 -2.7241
H -0.4259 -1.8249 3.2285
C -0.8329 2.4507 -1.6068
C -0.3988 -2.1613 2.1920